Calculated vibrations (isolated molecules, harmonic)

Cc1ccc(COCOC[Si](C)(C)C)cc1, C13H22O2Si

Frequencies (harmonic, cm-1): 11, 14, 19, 26, 33, 61, 95, 104, 140, 156, 156, 161, 186, 190, 206, 222, 233, 280, 302, 305, 362, 383, 413, 420, 482, 578, 600, 634, 650, 678, 685, 696, 716, 720, 721, 762, 784, 824, 825, 855, 856, 866, 884, 885, 940, 961, 966, 987, 996, 1023, 1042, 1065, 1099, 1129, 1147, 1186, 1200, 1234, 1236, 1248, 1280, 1284, 1288, 1294, 1304, 1330, 1343, 1352, 1399, 1417, 1434, 1446, 1457, 1461, 1462, 1467, 1471, 1479, 1487, 1496, 1502, 1504, 1513, 1555, 1626, 1666, 2978, 3026, 3027, 3029, 3031, 3034, 3039, 3041, 3094, 3104, 3105, 3108, 3109, 3111, 3112, 3114, 3119, 3128, 3167, 3167, 3183, 3186
Zero-point energy: 849 kJ/mol
Entropy at 298.15 K (vibrations below 60 cm^-1 counted as 60): 611.2 J/(mol K)
Rotational constants (GHz): 1.008, 0.191, 0.178

CC(=O)Nc1ccc2c(c1)[C@@H](N)[C@H](S(N)(=O)=O)CC2, C12H17N3O3S

Frequencies (harmonic, cm-1): 22, 27, 43, 54, 69, 97, 110, 158, 175, 188, 207, 222, 251, 272, 313, 319, 338, 342, 378, 386, 421, 452, 468, 489, 501, 514, 529, 542, 555, 597, 616, 636, 654, 671, 722, 768, 783, 807, 851, 872, 890, 901, 917, 942, 964, 989, 994, 1022, 1031, 1057, 1075, 1088, 1095, 1122, 1152, 1163, 1171, 1203, 1212, 1221, 1240, 1260, 1272, 1286, 1308, 1317, 1337, 1366, 1376, 1388, 1389, 1402, 1413, 1435, 1479, 1490, 1497, 1506, 1545, 1566, 1594, 1634, 1660, 1669, 1762, 3015, 3021, 3038, 3049, 3052, 3082, 3112, 3125, 3170, 3172, 3175, 3257, 3492, 3538, 3583, 3634, 3650
Zero-point energy: 772 kJ/mol
Entropy at 298.15 K (vibrations below 60 cm^-1 counted as 60): 580.5 J/(mol K)
Rotational constants (GHz): 0.942, 0.149, 0.134

CCCC(=O)OC(=O)C[S@@](C)=O, C7H12O4S

Frequencies (harmonic, cm-1): 27, 33, 50, 85, 112, 129, 151, 192, 193, 228, 248, 291, 320, 374, 377, 407, 443, 516, 616, 636, 692, 715, 778, 805, 815, 879, 898, 922, 955, 962, 1006, 1054, 1082, 1099, 1118, 1144, 1196, 1227, 1262, 1281, 1296, 1343, 1369, 1384, 1427, 1446, 1450, 1475, 1487, 1495, 1506, 1511, 1810, 1827, 3042, 3048, 3054, 3072, 3100, 3103, 3119, 3133, 3138, 3155, 3161, 3180
Zero-point energy: 499 kJ/mol
Entropy at 298.15 K (vibrations below 60 cm^-1 counted as 60): 491.9 J/(mol K)
Rotational constants (GHz): 1.148, 0.647, 0.509